Conformers, calculated (gas phase, atoms numbered as in the SMILES, hydrogens last, ±0.1 kcal/mol)

COc1c(S)cc2nnc([N+](=O)[O-])cc2c1C=O:

conformer: shape | relative energy (kcal/mol)
1: C1-O2-C3-C4 -91°; C3-C4-S5-H22 -17°; N9-C10-N11-O12 12°; C15-C16-C17-O18 10° | 0.00
2: C1-O2-C3-C4 93°; C3-C4-S5-H22 -175°; N9-C10-N11-O12 176°; C15-C16-C17-O18 -8° | 0.15

CNc1nnc2c(n1)[C@H](NC(=O)N[C@]1(O)OCC[C@@H](N(C)C)S1)C2:

1: C1-N2-C3-N4 -171°; C7-C9-N10-C11 -29°; C9-N10-C11-O12 157°; N10-C11-N13-C14 159°; C11-N13-C14-O15 52°; hydrogen bond O15-H···O12 1.82 Å | 0.00
2: C1-N2-C3-N4 -10°; C7-C9-N10-C11 -45°; C9-N10-C11-O12 -4°; N10-C11-N13-C14 -37°; C11-N13-C14-O15 -52°; N13 on C14 axial; O15 on C14 equatorial; N20 on C19 equatorial | 0.09
3: C1-N2-C3-N4 -169°; C7-C9-N10-C11 -41°; C9-N10-C11-O12 -8°; N10-C11-N13-C14 164°; C11-N13-C14-O15 48°; N13 on C14 equatorial; O15 on C14 axial; N20 on C19 axial; hydrogen bond O15-H···O12 1.81 Å | 0.25
4: C1-N2-C3-N4 9°; C7-C9-N10-C11 -173°; C9-N10-C11-O12 5°; N10-C11-N13-C14 -25°; C11-N13-C14-O15 -179°; hydrogen bond N10-H···O16 2.03 Å; hydrogen bond O15-H···N20 1.91 Å | 0.44
5: C1-N2-C3-N4 178°; C7-C9-N10-C11 167°; C9-N10-C11-O12 -7°; N10-C11-N13-C14 163°; C11-N13-C14-O15 48°; N13 on C14 equatorial; O15 on C14 axial; N20 on C19 axial; hydrogen bond O15-H···O12 1.81 Å | 2.09

CNc1nnc2c(n1)[C@H](NC(=O)N[C@@]1(O)OCC[C@@H](N(C)C)S1)C2:

1: C1-N2-C3-N4 -11°; C7-C9-N10-C11 -47°; C9-N10-C11-O12 3°; N10-C11-N13-C14 31°; C11-N13-C14-O15 -64°; N13 on C14 equatorial; O15 on C14 axial; N20 on C19 equatorial; hydrogen bond N10-H···O15 2.04 Å | 0.00
2: C1-N2-C3-N4 -9°; C7-C9-N10-C11 -49°; C9-N10-C11-O12 3°; N10-C11-N13-C14 -165°; C11-N13-C14-O15 -49°; N13 on C14 equatorial; O15 on C14 axial; N20 on C19 equatorial; hydrogen bond O15-H···O12 1.83 Å | 2.12
3: C1-N2-C3-N4 174°; C7-C9-N10-C11 116°; C9-N10-C11-O12 10°; N10-C11-N13-C14 -165°; C11-N13-C14-O15 -48°; N13 on C14 equatorial; O15 on C14 axial; N20 on C19 equatorial; hydrogen bond O15-H···O12 1.82 Å | 2.28
4: C1-N2-C3-N4 170°; C7-C9-N10-C11 136°; C9-N10-C11-O12 0°; N10-C11-N13-C14 165°; C11-N13-C14-O15 48°; N13 on C14 equatorial; O15 on C14 axial; N20 on C19 equatorial; hydrogen bond O15-H···O12 1.83 Å | 2.67
5: C1-N2-C3-N4 176°; C7-C9-N10-C11 -178°; C9-N10-C11-O12 10°; N10-C11-N13-C14 -164°; C11-N13-C14-O15 -49°; hydrogen bond O15-H···O12 1.81 Å | 2.72

C=C(Cc1cnc2nnnc(SC)c2n1)C(=O)Nc1ccncc1:

1: C1-C2-C3-C4 110°; C2-C3-C4-C5 -68°; N10-C11-S12-C13 2°; C1-C2-C16-O17 3°; C2-C16-N18-C19 178°; hydrogen bond N18-H···N15 2.23 Å | 0.00
2: C1-C2-C3-C4 -118°; C2-C3-C4-C5 -102°; N10-C11-S12-C13 0°; C1-C2-C16-O17 -152°; C2-C16-N18-C19 -177° | 1.24
3: C1-C2-C3-C4 -15°; C2-C3-C4-C5 -81°; N10-C11-S12-C13 0°; C1-C2-C16-O17 143°; C2-C16-N18-C19 177° | 2.51
4: C1-C2-C3-C4 -12°; C2-C3-C4-C5 -85°; N10-C11-S12-C13 0°; C1-C2-C16-O17 -149°; C2-C16-N18-C19 -177° | 3.09

CC[C@](NC(=O)c1nnc(S)o1)(C(C)=O)c1nnno1:

1: C1-C2-C3-N4 59°; C2-C3-N4-C5 69°; C3-N4-C5-O6 -1°; N4-C5-C7-N8 0°; N9-C10-S11-H27 180° | 0.00
2: C1-C2-C3-N4 -58°; C2-C3-N4-C5 -66°; C3-N4-C5-O6 -5°; N4-C5-C7-N8 -1°; N9-C10-S11-H27 0° | 0.89
3: C1-C2-C3-N4 167°; C2-C3-N4-C5 72°; C3-N4-C5-O6 6°; N4-C5-C7-N8 2°; N9-C10-S11-H27 0° | 1.88
4: C1-C2-C3-N4 174°; C2-C3-N4-C5 -171°; C3-N4-C5-O6 -5°; N4-C5-C7-N8 -2°; N9-C10-S11-H27 0° | 2.51
5: C1-C2-C3-N4 -60°; C2-C3-N4-C5 -74°; C3-N4-C5-O6 6°; N4-C5-C7-N8 -1°; N9-C10-S11-H27 -180° | 2.75